Proton affinities (computed, gas phase, 298.15 K, from a machine-learned potential, ±0.03 eV)

**CN(C)C1NC2CCNC2(NC(=O)c2ccccc2)CS1**

| ion formed | atom | proton affinity (eV) |
| --- | --- | --- |
| CN(C)C1NC2CC[NH2+]C2(NC(=O)c2ccccc2)CS1 | N | 10.201 |
| CN(C)C1[NH2+]C2CCNC2(NC(=O)c2ccccc2)CS1 | N | 10.172 |
| C[NH+](C)C1NC2CCNC2(NC(=O)c2ccccc2)CS1 | N | 10.161 |
| CN(C)C1NC2CCNC2(NC(=[OH+])c2ccccc2)CS1 | O | 9.613 |

**CN(C)C1NCCC1S**

| ion formed | atom | proton affinity (eV) |
| --- | --- | --- |
| C[NH+](C)C1NCCC1S | N | 10.222 |
| CN(C)C1[NH2+]CCC1S | N | 9.892 |
| CN(C)C1NCCC1[SH2+] | S | 8.683 |